One bond to hydrogen stretched or pressed: calculated positions (Å) and forces (kcal/mol/Å, ±0.2); atoms in the order of the SMILES, hydrogens last

| molecule | bond | relaxed length (Å) | length (Å) | force on H, away from its neighbour (kcal/mol/Å) | energy above the relaxed shape (kcal/mol) |
| --- | --- | --- | --- | --- | --- |
| FC(F)(F)c1ccc([C@@H]2CC[C@H](S)C2)cc1 | C6–H17 | 1.081 | 0.994 | 90.0 | 3.6 |
| C=C/C=N/C(C)(C)C | C8–H19 | 1.090 | 1.199 | -60.7 | 3.7 |

## FC(F)(F)c1ccc([C@@H]2CC[C@H](S)C2)cc1

| atom | x (Å) | y (Å) | z (Å) | Fx (kcal/mol/Å) | Fy (kcal/mol/Å) | Fz (kcal/mol/Å) |
| --- | --- | --- | --- | --- | --- | --- |
| F1 | -4.051 | 2.089 | 2.393 | 0.1 | -0.4 | 0.2 |
| C2 | -3.604 | 2.583 | 1.233 | 0.4 | 0.6 | 0.1 |
| F3 | -3.439 | 3.901 | 1.399 | -0.1 | -0.4 | 0.0 |
| F4 | -4.594 | 2.428 | 0.341 | -0.3 | -0.1 | -0.2 |
| C5 | -2.343 | 1.911 | 0.785 | 1.7 | 1.2 | -1.3 |
| C6 | -2.124 | 0.572 | 1.095 | 56.9 | 43.2 | -47.6 |
| C7 | -0.978 | -0.062 | 0.641 | 1.6 | 1.6 | -1.2 |
| C8 | -0.034 | 0.627 | -0.127 | -0.3 | -0.9 | 0.2 |
| C9 | 1.204 | -0.067 | -0.626 | 0.6 | 0.6 | -0.2 |
| C10 | 0.916 | -1.225 | -1.597 | 0.1 | -0.5 | -0.4 |
| C11 | 2.165 | -2.091 | -1.493 | -0.1 | 0.7 | 0.0 |
| C12 | 2.460 | -2.110 | 0.007 | 0.8 | -0.2 | 0.2 |
| S13 | 1.402 | -3.291 | 0.909 | -0.1 | 0.2 | 0.1 |
| C14 | 2.083 | -0.695 | 0.490 | 0.4 | 0.6 | 0.2 |
| C15 | -0.272 | 1.965 | -0.429 | -0.2 | 0.8 | 0.2 |
| C16 | -1.419 | 2.611 | 0.021 | 0.1 | 0.0 | -0.2 |
| H17 | -2.786 | 0.075 | 1.645 | -59.9 | -45.1 | 49.8 |
| H18 | -0.811 | -1.103 | 0.888 | -0.1 | -0.3 | 0.1 |
| H19 | 1.808 | 0.672 | -1.157 | -0.3 | -0.3 | 0.1 |
| H20 | 0.048 | -1.789 | -1.257 | 0.0 | 0.1 | 0.0 |
| H21 | 0.714 | -0.872 | -2.607 | 0.0 | 0.1 | 0.1 |
| H22 | 2.046 | -3.086 | -1.916 | 0.0 | -0.3 | -0.2 |
| H23 | 2.999 | -1.602 | -2.005 | -0.2 | -0.2 | 0.2 |
| H24 | 3.496 | -2.354 | 0.228 | -0.4 | 0.0 | -0.1 |
| H25 | 1.768 | -4.389 | 0.237 | 0.0 | -0.1 | 0.1 |
| H26 | 1.559 | -0.723 | 1.445 | -0.1 | -0.1 | 0.1 |
| H27 | 2.983 | -0.099 | 0.644 | -0.4 | -0.4 | -0.1 |
| H28 | 0.451 | 2.514 | -1.019 | -0.2 | -0.1 | 0.1 |
| H29 | -1.588 | 3.652 | -0.214 | 0.0 | -0.2 | 0.0 |

## C=C/C=N/C(C)(C)C

| atom | x (Å) | y (Å) | z (Å) | Fx (kcal/mol/Å) | Fy (kcal/mol/Å) | Fz (kcal/mol/Å) |
| --- | --- | --- | --- | --- | --- | --- |
| C1 | -0.007 | 1.618 | 3.379 | -1.1 | 0.2 | 0.1 |
| C2 | 0.671 | 0.930 | 2.456 | 0.8 | -0.4 | -0.8 |
| C3 | 0.077 | 0.538 | 1.183 | -0.9 | 0.6 | 1.6 |
| N4 | 0.749 | -0.116 | 0.323 | 0.7 | -0.5 | -0.8 |
| C5 | 0.091 | -0.485 | -0.947 | -2.2 | 1.2 | 2.0 |
| C6 | 1.123 | -1.256 | -1.758 | 0.6 | 0.4 | 0.0 |
| C7 | -1.119 | -1.376 | -0.677 | -0.5 | -0.6 | 0.3 |
| C8 | -0.327 | 0.770 | -1.710 | -37.2 | 27.3 | 27.2 |
| H9 | -1.036 | 1.910 | 3.211 | 0.3 | 0.0 | 0.0 |
| H10 | 0.444 | 1.902 | 4.318 | 0.1 | 0.1 | 0.1 |
| H11 | 1.700 | 0.633 | 2.612 | 0.1 | 0.0 | 0.0 |
| H12 | -0.965 | 0.839 | 1.029 | 0.2 | -0.1 | -0.1 |
| H13 | 2.003 | -0.637 | -1.929 | 0.0 | -0.1 | -0.1 |
| H14 | 1.438 | -2.146 | -1.213 | -0.3 | 0.4 | -0.1 |
| H15 | 0.713 | -1.560 | -2.721 | -0.1 | -0.1 | -0.2 |
| H16 | -1.900 | -0.839 | -0.139 | 0.4 | 0.1 | -0.1 |
| H17 | -0.826 | -2.242 | -0.083 | 0.1 | 0.2 | -0.3 |
| H18 | -1.540 | -1.729 | -1.618 | 0.0 | 0.0 | 0.0 |
| H19 | -1.167 | 1.385 | -1.116 | 42.4 | -30.8 | -30.6 |
| H20 | 0.533 | 1.422 | -1.864 | -1.6 | 1.1 | 1.3 |
| H21 | -0.733 | 0.496 | -2.683 | -1.9 | 1.1 | 0.5 |